Bonds broken and formed, computed (isolated molecules, 298.15 K, bond dissociation enthalpies in kcal/mol, ±0.5 kcal/mol):

CC#CCC=NC + F -> CF + CC#CCC=N: ΔH 9.5 kcal/mol
  broken: C-N in CC#CCC=NC 74.8, F-H in F 136.3
  formed: C-F in CF 110.3, N-H in CC#CCC=N 91.3